**Enthalpies of isomers (computed, gas phase, 298.15 K)**

C12H14N2O2 (±3 kJ/mol)

isomer: enthalpy above the lowest of these (kJ/mol)
COc1ccc(CC(=O)N(C)CC#N)cc1: 0
C=C[C@H](NC(C)=O)O/C=C\c1ccncc1: 37
O=[N+]([O-])c1ccc(C/N=C/C2CCC2)cc1: 321

C16H27N3OS (±4 kJ/mol)

CC(=O)[C@H]1CC[C@H]2CCN[C@@H]2[C@@H]1N[C@@H]1C[C@@H]2CSC[C@@H]2N1: 0
C[C@H]1CCC[C@H]2O[C@@H](CCCc3nnsn3)CC[C@@H]2CC1: 39
C=C[C@]1(/N=N/[C@H]2CC[C@H]3CCCCO[C@@H]3CN2)CCSC1: 197

C17H20N2OS (±1.3 kJ/mol)

c1ccc2cc(OC[C@]34CCS[C@H]3NCNC4)ccc2c1: 0
c1ccc2cc(OC[C@]34CCS[C@@H]3NCNC4)ccc2c1: 22

C7H11F3O (±2 kJ/mol)

C=CCCCCOC(F)(F)F: 0
FC(F)(F)COCC1CCC1: 64

C17H21FO2 (±1.3 kJ/mol)

CC(=O)c1ccc2c(c1)CCO[C@H]2C[C@@H]1CC[C@H](F)C1: 0
CC(=O)c1ccc2c(c1)CCO[C@H]2C[C@H]1CC[C@H](F)C1: 1
CC(=O)c1ccc2c(c1)CCO[C@H]2C[C@@H]1CC[C@@H](F)C1: 1
CC(=O)c1ccc2c(c1)CCO[C@H]2C[C@H]1CC[C@@H](F)C1: 2

C4H3ClN4O (±1.9 kJ/mol)

O/N=C/c1cnc(Cl)nn1: 0
O/N=C/c1nnncc1Cl: 79